Computed bond lengths and angles of FC(F)(F)O[C@@H]1CC[C@H](Cl)CS1 (gas phase, atoms numbered as in the SMILES, hydrogens last)

bond: length (Å)
F1-C2: 1.320
C2-F3: 1.341
C2-F4: 1.333
C2-O5: 1.340
O5-C6: 1.445
C6-C7: 1.517
C7-C8: 1.527
C8-C9: 1.518
C9-Cl10: 1.796
C9-C11: 1.514
C11-S12: 1.809
S12-C6: 1.800

angle: value (degrees)
F1-C2-F3: 108.3
F1-C2-F4: 108.7
F1-C2-O5: 108.2
F3-C2-F4: 106.5
F3-C2-O5: 112.0
F4-C2-O5: 113.1
C2-O5-C6: 115.7
O5-C6-C7: 106.7
O5-C6-S12: 111.7
C7-C6-S12: 112.9
C6-C7-C8: 113.2
C7-C8-C9: 111.8
C8-C9-Cl10: 109.1
C8-C9-C11: 112.3